Isomers (calculated, gas phase, 298.15 K, ±0.2 kcal/mol)

C12H20S

isomer: relative enthalpy (kcal/mol)
- C=C[C@@H](S/C=C/C1CC1)C(C)(C)C: 0.0
- C=C[C@@H](S/C=C\C1CC1)C(C)(C)C: 0.1

C15H27N

- CN(C1CCCC1)[C@@H]1CCC[C@@H]2CCC[C@H]21: 0.0
- CN(C1CCCC1)[C@@H]1CCC[C@H]2CCC[C@H]21: 2.1
- CN(C1CCCC1)[C@@H]1CCC[C@@H]2CCC[C@@H]21: 2.7
- CN(C1CCCC1)[C@@H]1CCC[C@H]2CCC[C@@H]21: 5.9

C8H9NO2

- O/N=C\COc1ccccc1: 0.0
- O/N=C/COc1ccccc1: 0.6